Reaction energies, calculated (isolated molecules, 298.15 K, ±3 kJ/mol)

reaction: type; reaction enthalpy (kJ/mol); Gibbs energy of reaction (kJ/mol)
- C#N (hydrogen cyanide) + COCC(C)CC(=O)OC = COCC(C#N)CC(=O)OC + C (methane): reverse of the exchange of groups with methane; -33; -32
- COCC(C#N)CCl + Cl (hydrogen chloride) = COCC(C)C#N + ClCl (chlorine): reverse of the chlorination of a saturated carbon; 111; 109
- COCCC(C#N)CC(O)Cl + Cl (hydrogen chloride) = COCCC(C#N)CCO + ClCl (chlorine): reverse of the chlorination of a saturated carbon; 138; 139
- COCC(Cl)C(N)C#N + Cl (hydrogen chloride) = COCCC(N)C#N + ClCl (chlorine): reverse of the chlorination of a saturated carbon; 123; 119
- COc1ccc(CC(N)C#N)c([N+](=O)[O-])c1 + O (water) = COc1ccc(CC(N)C#N)cc1 + O[N+](=O)[O-] (nitric acid): reverse of the nitration of the aromatic ring with nitric acid; 115; 108
- CP(C)CC(Cl)(C#N)c1cccs1 + Cl (hydrogen chloride) = CP(C)CC(C#N)c1cccs1 + ClCl (chlorine): reverse of the chlorination of a saturated carbon; 104; 100
- CP(C)CC(Cl)C#N + Cl (hydrogen chloride) = CP(C)CCC#N + ClCl (chlorine): reverse of the chlorination of a saturated carbon; 102; 97
- COC(=O)CC(C#N)S(C)(=O)=O + O (water) = CS(=O)(=O)C(C#N)CC(=O)O + CO (methanol): reverse of the esterification with methanol; 23; 18